Calculated enthalpies of isomers (gas phase, 298.15 K):

C14H14BrF3 (±1.2 kJ/mol):

isomer                                       enthalpy above the lowest of these (kJ/mol)
C=C[C@@H](Br)C[C@@H](C=C)c1ccc(C(F)(F)F)cc1  0.0
C=C[C@@H](Br)C[C@H](C=C)c1ccc(C(F)(F)F)cc1   1.9

C9H20 (±1.7 kJ/mol):

isomer                enthalpy above the lowest of these (kJ/mol)
CCC[C@@H](C)CC(C)C    11.0
CCC(C)(C)CC(C)C       12.6
CC[C@@H](C)CC(C)(C)C  8.1
CCCC[C@@H](C)C(C)C    15.0
CCCCCCCCC             21.7
CC(C)CCC(C)(C)C       0.0
CC(C)(C)CC(C)(C)C     11.3
CC(C)C[C@@H](C)C(C)C  8.5
CCCC(C)(C)C(C)C       11.9
CC[C@@H](C)CCC(C)C    11.1
CCC[C@@H](C)C(C)(C)C  12.3
CCC(C)(C)C(C)(C)C     15.9

C7H12O2 (±0.8 kJ/mol):

isomer           enthalpy above the lowest of these (kJ/mol)
CC/C=C/COC(C)=O  0.0
CC/C=C\COC(C)=O  2.5

C11H18BN5O3S (±1.3 kJ/mol):

isomer                                        enthalpy above the lowest of these (kJ/mol)
OB(OCO[C@@H]1CCN[C@@H]2CNCS[C@H]21)c1cnncn1   0.0
OB(OCO[C@@H]1CCN[C@@H]2CNCS[C@@H]21)c1cnncn1  2.4
OB(OCO[C@@H]1CCN[C@H]2CNCS[C@@H]21)c1cnncn1   15.0
OB(OCO[C@@H]1CCN[C@H]2CNCS[C@H]21)c1cnncn1    12.9